Proton affinities (computed, isolated molecules, 298.15 K, ±0.5 kcal/mol)

CC(=O)OC(CCN)C1CCC1

ion formed: atom, proton affinity (kcal/mol)
CC(=O)OC(CC[NH3+])C1CCC1: N, 232.3

O=C(CC(F)F)OO

OOC(=[OH+])CC(F)F: O, 183.3

Sc1ccccc1 (thiophenol)

[SH2+]c1ccccc1: S, 188.8

CC(=O)C(=O)CB(O)O

CC(=O)C(=[OH+])CB(O)O: O, 195.3
CC(=[OH+])C(=O)CB(O)O: O, 193.7

CC(=O)CC(=O)C=CCNC(C)=O

CC(=O)CC(=O)C=CCNC(C)=[OH+]: O, 227.7
CC(=O)NCC=CC(=O)CC(C)=[OH+]: O, 221.4
CC(=O)CC(=[OH+])C=CCNC(C)=O: O, 216.9

CC(C)(C)CC=Cc1cccc(N)c1

CC(C)(C)CC=Cc1cccc([NH3+])c1: N, 213.2

CC(=O)c1ncc(Br)cn1

CC(=O)c1ncc(Br)c[nH+]1: N, 214.4
CC(=[OH+])c1ncc(Br)cn1: O, 206.1

CC1CC(C#N)CCC1=O

CC1CC(C#N)CCC1=[OH+]: O, 194.6
CC1CC(C#[NH+])CCC1=O: N, 188.6